**Calculated effects of one substituent (isolated molecules, 298.15 K, machine-learned potential, ±0.02 eV)**

Bond dissociation enthalpy:

substituent: molecule; product; bond dissociation enthalpy (eV)
methylsulfonyl: CS(=O)(=O)CCc1cccc(S(C)(=O)=O)c1; CS(=O)(=O)CCc1[c]ccc(S(C)(=O)=O)c1 + [H]; 4.887
ethyl: CCCCc1cccc(S(C)(=O)=O)c1; CCCCc1[c]ccc(S(C)(=O)=O)c1 + [H]; 4.889
methylthio: CSCCc1cccc(S(C)(=O)=O)c1; CSCCc1[c]ccc(S(C)(=O)=O)c1 + [H]; 4.891
methyl: CCCc1cccc(S(C)(=O)=O)c1; CCCc1[c]ccc(S(C)(=O)=O)c1 + [H]; 4.892
mercapto: CS(=O)(=O)c1cccc(CCS)c1; CS(=O)(=O)c1cc[c]c(CCS)c1 + [H]; 4.894

Loss of hydrogen from the alcohol:

substituent: molecule; product; reaction enthalpy (eV)
ethyl: CCCC(O)CC; CCCC(=O)CC + [H][H]; 0.556
phosphono: CCC(O)CP(=O)(O)O; CCC(=O)CP(=O)(O)O + [H][H]; 0.626
aminomethyl: CCC(O)CCN; CCC(=O)CCN + [H][H]; 0.644
dimethylamino: CCC(O)CN(C)C; CCC(=O)CN(C)C + [H][H]; 0.727
fluoro: CCC(O)CF; CCC(=O)CF + [H][H]; 0.729